Computed reaction enthalpies from bond strengths (isolated molecules, 298.15 K, bond dissociation enthalpies in kcal/mol, from a machine-learned potential, ±0.5 kcal/mol)

C=C(C(C)=O)C1CO1 + ClCl (chlorine) -> Cl (hydrogen chloride) + C=C(C(C)=O)C1(Cl)CO1
Broken: H-C in C=C(C(C)=O)C1CO1 93.9, Cl-Cl in ClCl (chlorine) 57.8
Formed: H-Cl in Cl (hydrogen chloride) 103.0, C-Cl in C=C(C(C)=O)C1(Cl)CO1 77.4
ΔH = 151.7 - 180.4 = -28.7 kcal/mol

C=CC(C)CCC + OO (hydrogen peroxide) -> C=C(O)C(C)CCC + O (water)
Broken: C-H in C=CC(C)CCC 107.8, O-O in OO (hydrogen peroxide) 50.1
Formed: C-O in C=C(O)C(C)CCC 109.5, H-O in O (water) 118.6
ΔH = 157.9 - 228.1 = -70.2 kcal/mol

C=CC1CC1F + ClCl (chlorine) -> C=CCl (vinyl chloride) + FC1CC1Cl
Broken: C-C in C=CC1CC1F 109.6, Cl-Cl in ClCl (chlorine) 57.8
Formed: C-Cl in C=CCl (vinyl chloride) 94.6, C-Cl in FC1CC1Cl 90.3
ΔH = 167.4 - 184.9 = -17.5 kcal/mol